(AgAu)6 clusters (machine-learned potential, ±0.5 kcal/mol), calculated

| isomer | shape | neighbours per atom | relative energy (kcal/mol) |
| --- | --- | --- | --- |
| A | compact | 5.0 | 0 |
| B | compact | 5.0 | 2 |
| C | compact | 5.0 | 3 |
| D | compact | 5.0 | 4 |
| E | compact | 5.0 | 4 |
| F | compact | 5.2 | 5 |

Isomer A (Å):
Au (-2.83, -1.11, 0.05); Ag (-1.04, 0.19, 1.61); Au (-0.52, 2.23, 3.31); Ag (-0.82, -2.57, 1.05); Au (1.09, -2.04, 5.84); Au (-1.60, -4.29, 3.00); Ag (0.53, -0.18, 3.95); Au (-2.22, 0.27, 4.14); Ag (-1.46, -2.19, 4.90); Ag (-2.97, -1.84, 2.66); Au (1.43, -1.11, 1.47); Ag (0.73, -2.94, 3.34)

Neighbours:
Ag: 4 with 3 Ag and 3 Au, 2 with 3 Ag and 4 Au
Au: 2 with 3 Ag, 2 with 4 Ag, 1 with 2 Ag and 1 Au, 1 with 4 Ag and 1 Au

Isomer B (Å):
Ag -1.070 -0.845 -2.352
Au 1.507 -0.192 -2.355
Ag 0.804 -2.188 -0.524
Ag 2.179 0.146 0.321
Au 1.754 2.793 0.294
Ag -1.463 -0.816 0.420
Au 3.393 -1.744 -1.212
Au 0.643 -1.273 2.113
Au -1.702 -3.097 -1.007
Au -2.436 1.674 0.355
Ag -0.186 1.487 -1.178
Ag -0.057 1.308 1.602

Neighbours:
Ag: 2 with 3 Ag and 4 Au, 2 with 4 Ag and 3 Au, 1 with 3 Ag and 2 Au, 1 with 3 Ag and 3 Au
Au: 3 with 3 Ag, 1 with 4 Ag and 1 Au, 1 with 2 Ag and 1 Au, 1 with 4 Ag

Isomer C (Å):
Ag (0.38, -3.03, -1.36); Au (0.35, -5.22, 0.16); Au (3.28, -1.29, 1.86); Ag (1.31, -2.97, 1.30); Au (0.81, -0.84, -2.72); Ag (1.65, -0.62, -0.14); Ag (4.69, -0.10, -0.22); Au (5.99, -1.18, 1.85); Au (2.76, -4.32, -0.71); Ag (4.82, -2.90, 0.13); Au (3.10, 0.69, -2.14); Ag (3.24, -2.03, -1.98)

Neighbours:
Ag: 2 with 3 Ag and 3 Au, 2 with 2 Ag and 3 Au, 2 with 4 Ag and 3 Au
Au: 2 with 2 Ag and 1 Au, 2 with 4 Ag and 1 Au, 2 with 3 Ag and 1 Au

---

(Li2CO3)2 clusters (machine-learned potential, ±0.05 eV)

| isomer | shape | neighbours per atom | relative energy (eV) |
| --- | --- | --- | --- |
| A | compact | 3.0 | 0.0 |
| B | round | 2.7 | 0.1 |
| C | compact | 2.8 | 0.4 |
| D | long | 2.8 | 0.5 |
| E | flat | 2.7 | 0.5 |
| F | flat | 2.5 | 0.7 |

Isomer A (Å):
12
C2Li4O6
Li      2.821      0.721     -1.051
O      -0.378      0.900     -1.192
Li      1.766      0.999      1.339
O      -0.059      0.892      0.999
O       1.383     -0.190     -0.286
C       0.293      0.479     -0.182
Li     -0.586      2.449      0.129
O       2.295      2.280     -1.918
Li      0.470      2.178     -2.256
O       2.617      2.273      0.273
O       0.854      3.362     -0.632
C       1.945      2.693     -0.737

Neighbours:
C: 2 with 3 O
Li: 4 with 3 O
O: 6 with 1 C and 2 Li

Isomer B (Å):
atom,x,y,z
Li,0.095,-1.232,-1.268
O,1.526,-0.177,1.580
Li,1.893,0.604,-0.020
Li,-0.038,0.819,2.106
O,0.774,-1.888,0.339
C,-0.586,0.681,-0.473
Li,-1.818,-1.061,0.853
O,-0.439,-1.068,2.038
O,-1.465,-0.243,-0.732
O,-0.720,1.474,0.504
C,0.645,-1.099,1.322
O,0.500,0.649,-1.188

Neighbours:
C: 2 with 3 O
Li: 2 with 3 O, 2 with 2 O
O: 4 with 1 C and 2 Li, 2 with 1 C and 1 Li

Isomer C (Å):
Li (-1.04, -0.92, 1.11); O (1.82, -1.11, -0.57); Li (0.24, -1.39, -1.68); Li (-0.68, 2.11, 1.21); O (-0.03, -2.15, 0.10); C (-0.65, 0.91, -0.57); Li (1.77, 0.66, 0.09); O (0.91, -0.59, 1.39); O (-1.55, 0.75, 0.37); O (0.29, 1.79, -0.30); C (0.94, -1.33, 0.34); O (-0.64, 0.23, -1.62)

Neighbours:
C: 2 with 3 O
Li: 3 with 3 O, 1 with 2 O
O: 5 with 1 C and 2 Li, 1 with 1 C and 1 Li

---

(LiBr)5 clusters (±0.05 eV)

isomer  shape    neighbours per atom  relative energy (eV)
A       compact  2.8                  0.0
B       compact  3.2                  0.2
C       long     2.6                  0.6
D       compact  2.8                  0.6
E       flat     2.4                  0.7

Isomer A (Å):
atom,x,y,z
Li,0.416,-2.791,-0.990
Br,-0.377,1.340,0.464
Li,1.261,-0.534,0.682
Li,-1.544,-0.801,-0.088
Li,0.740,-0.407,-2.949
Br,-1.307,-1.691,-2.350
Br,-0.261,-2.361,1.314
Br,0.757,1.845,-3.712
Br,2.376,-1.354,-1.331
Li,0.097,2.416,-1.596

Neighbours:
Br: 4 with 3 Li, 1 with 2 Li
Li: 4 with 3 Br, 1 with 2 Br

Isomer B (Å):
Br -2.254 -0.349 -1.617
Li -2.095 0.822 0.431
Li 2.233 0.601 -0.291
Li -0.303 0.901 -2.086
Br 2.227 -0.883 1.552
Br -1.542 -0.790 2.095
Br 0.159 2.112 0.183
Br 1.495 -0.654 -2.173
Li -0.060 -1.339 -0.085
Li 0.445 0.514 2.234

Neighbours:
Br: 4 with 3 Li, 1 with 4 Li
Li: 4 with 3 Br, 1 with 4 Br

Isomer C (Å):
atom,x,y,z
Br,-1.054,0.346,1.838
Li,2.160,-3.442,2.549
Br,1.955,1.981,-0.041
Br,1.288,-2.474,0.569
Li,0.190,2.430,1.833
Li,-0.141,-1.764,2.640
Br,0.915,-2.947,4.418
Li,2.432,4.004,1.103
Li,0.780,-0.122,0.270
Br,0.905,4.511,2.741

Neighbours:
Br: 3 with 3 Li, 2 with 2 Li
Li: 3 with 3 Br, 2 with 2 Br

---

Na2O clusters by size (errors not measured)

units: 2, 3, 4, 5
shape: flat, flattened, long, round
neighbours per atom: 2.0, 2.9, 3.0, 3.3
binding energy per unit, from single units (eV): 1.27, 1.71, 2.07, 2.35